**Conformers, computed (isolated molecules, atoms numbered as in the SMILES, hydrogens last, machine-learned potential, ±0.1 kcal/mol)**

**O=C(O)C[C@H](Cl)c1ccccc1**

conformer	shape	relative energy (kcal/mol)
1	O1-C2-O3-H13 1°; O1-C2-C4-C5 25°; C2-C4-C5-Cl6 -169°; C4-C5-C7-C8 65°	0.00
2	O1-C2-O3-H13 0°; O1-C2-C4-C5 -34°; C2-C4-C5-Cl6 -67°; C4-C5-C7-C8 61°	0.33
3	O1-C2-O3-H13 -2°; O1-C2-C4-C5 133°; C2-C4-C5-Cl6 -59°; C4-C5-C7-C8 -112°	0.80
4	O1-C2-O3-H13 1°; O1-C2-C4-C5 -132°; C2-C4-C5-Cl6 -180°; C4-C5-C7-C8 -120°	0.83

**NCCC(=O)O/N=C/c1ccc(Cl)cc1**

conformer	shape	relative energy (kcal/mol)
1	H16-N1-C2-C3 74°; N1-C2-C3-C4 -66°; C2-C3-C4-O5 -5°; C3-C4-O6-N7 178°; C4-O6-N7-C8 178°	0.00
2	H16-N1-C2-C3 73°; N1-C2-C3-C4 -67°; C2-C3-C4-O5 -1°; C3-C4-O6-N7 0°; C4-O6-N7-C8 179°	0.32
3	H16-N1-C2-C3 -57°; N1-C2-C3-C4 -64°; C2-C3-C4-O5 -8°; C3-C4-O6-N7 176°; C4-O6-N7-C8 176°	0.69
4	H16-N1-C2-C3 -58°; N1-C2-C3-C4 -64°; C2-C3-C4-O5 -5°; C3-C4-O6-N7 -179°; C4-O6-N7-C8 -173°	0.70